Electron affinities of radicals (calculated, gas phase, 298.15 K, machine-learned potential, ±0.5 kcal/mol):

radical: anion, electron affinity (kcal/mol)
[O]c1cscc1[N+](=O)[O-]: O=[N+]([O-])c1cscc1[O-], 65.4
O=[N+]([O-])c1cscc1[S]: O=[N+]([O-])c1cscc1[S-], 64.5
[O]Cc1cscc1-c1ccccc1: [O-]Cc1cscc1-c1ccccc1, 55.2
[O]Cc1cscc1C(F)(F)F: [O-]Cc1cscc1C(F)(F)F, 55.0
[O]Cc1cscc1C1CC1: [O-]Cc1cscc1C1CC1, 51.0